Reaction enthalpies from bond strengths (computed, gas phase, 298.15 K, bond dissociation enthalpies in kJ/mol, machine-learned potential, ±2 kJ/mol)

CCC1CC1CO + CCl -> CCC + OCC1CC1Cl
Broken: C-C in CCC1CC1CO 411.2, C-Cl in CCl 349.7
Formed: C-C in CCC 372.4, C-Cl in OCC1CC1Cl 385.3
ΔH = 760.9 - 757.7 = 3.2 kJ/mol

CC(=O)CC(=O)OCF + Cl -> CC(=O)CCl + O=COCF
Broken: C-C in CC(=O)CC(=O)OCF 360.4, Cl-H in Cl 431.1
Formed: C-Cl in CC(=O)CCl 318.9, C-H in O=COCF 413.4
ΔH = 791.5 - 732.3 = 59.2 kJ/mol